Geometry (computed, gas phase, Å, at the energy minimum)

19
C7H10O2
H 1.855 -0.561 -0.452
C -0.939 -0.194 -1.183
H -0.328 -0.780 -1.871
H -0.541 -0.674 2.655
H -1.812 -0.776 -0.899
H 1.871 -2.179 1.409
H -0.673 0.639 0.820
O 1.776 -0.048 1.589
C -0.065 0.397 -0.051
H 0.148 2.621 -0.438
C 1.182 -1.344 1.462
C 1.149 -0.372 0.352
H -1.150 1.394 -2.785
C -0.028 -1.580 2.295
H -2.031 1.698 -1.278
O -0.422 -2.687 2.568
H 1.019 1.549 -1.552
C 0.128 1.653 -0.931
C -1.141 1.244 -1.709

Structure: O=C[C@@H]1O[C@@H]1C1CCC1